Computed reaction enthalpies from bond strengths (isolated molecules, 298.15 K, bond dissociation enthalpies in kJ/mol, machine-learned potential, ±2 kJ/mol)

OCc1nncnc1F + [H][H] → O + Cc1nncnc1F
Broken: O-C in OCc1nncnc1F 348.2, H-H in [H][H] 435.4
Formed: O-H in O 496.4, C-H in Cc1nncnc1F 385.0
ΔH = 783.6 - 881.4 = -97.8 kJ/mol